Conformers of O=C(O)CCCCC1CCC1, calculated (gas phase, atoms numbered as in the SMILES, hydrogens last, machine-learned potential, ±0.1 kcal/mol)

conformer: shape | relative energy (kcal/mol)
1: O1-C2-O3-H12 -1°; O1-C2-C4-C5 -14°; C2-C4-C5-C6 -70°; C4-C5-C6-C7 179°; C5-C6-C7-C8 179° | 0.00
2: O1-C2-O3-H12 1°; O1-C2-C4-C5 16°; C2-C4-C5-C6 71°; C4-C5-C6-C7 -177°; C5-C6-C7-C8 66° | 0.20
3: O1-C2-O3-H12 0°; O1-C2-C4-C5 0°; C2-C4-C5-C6 179°; C4-C5-C6-C7 -179°; C5-C6-C7-C8 -179° | 0.21
4: O1-C2-O3-H12 0°; O1-C2-C4-C5 -120°; C2-C4-C5-C6 61°; C4-C5-C6-C7 180°; C5-C6-C7-C8 179° | 0.63
5: O1-C2-O3-H12 -1°; O1-C2-C4-C5 97°; C2-C4-C5-C6 -180°; C4-C5-C6-C7 -179°; C5-C6-C7-C8 -179° | 0.85